Computed isomers (gas phase, 298.15 K):

C12H21N3O2S (±3 kJ/mol)

{"isomer": "O=C(N[C@H]1CCOC1)N[C@H]1NCC[C@H]2SCC[C@H]12", "relative_enthalpy_kj_per_mol": 0}
{"isomer": "NS(=O)(=O)c1[nH]cnc1CCCC1CCCCC1", "relative_enthalpy_kj_per_mol": 11}
{"isomer": "CCN(C(=O)OC)[C@]1(SC)C[C@@H](C#N)CCN1C", "relative_enthalpy_kj_per_mol": 77}
{"isomer": "CC(=O)N[C@]12CCC[C@]13OCC[C@]3(NN)CSC2", "relative_enthalpy_kj_per_mol": 84}
{"isomer": "CC(C)(C)n1ccc(S(=O)(=O)NC2CCCC2)n1", "relative_enthalpy_kj_per_mol": 93}
{"isomer": "NC[C@H]1CCN[C@@H]1C(=O)O[C@]12C[C@H]1CCNCS2", "relative_enthalpy_kj_per_mol": 148}
{"isomer": "CCO[C@]1([C@@H](CNO)c2ccn[nH]2)CCCSC1", "relative_enthalpy_kj_per_mol": 253}
{"isomer": "C#C[C@]1(C(N)=O)SCCNC[C@@]1(NO)C(C)(C)C", "relative_enthalpy_kj_per_mol": 378}

C9H13NOS (±0.9 kJ/mol)

{"isomer": "N#C[C@]12CCCS[C@@H]1CCOC2", "relative_enthalpy_kj_per_mol": 0}
{"isomer": "N#C[C@]12CCCS[C@H]1CCOC2", "relative_enthalpy_kj_per_mol": 7}

C16H16 (±3 kJ/mol)

{"isomer": "C=CCc1ccc(Cc2ccccc2)cc1", "relative_enthalpy_kj_per_mol": 0}
{"isomer": "c1ccc(C[C@H]2C[C@H]2c2ccccc2)cc1", "relative_enthalpy_kj_per_mol": 22}
{"isomer": "C#Cc1ccc2cccc(C(C)(C)C)c2c1", "relative_enthalpy_kj_per_mol": 82}
{"isomer": "C#CC[C@@H]1C=C[C@H](c2ccc(C)cc2)C=C1", "relative_enthalpy_kj_per_mol": 189}

C6H14BNO2 (±0.8 kJ/mol)

{"isomer": "N[C@@H]1CC[C@@H](B(O)O)CC1", "relative_enthalpy_kj_per_mol": 0}
{"isomer": "N[C@@H]1CC[C@H](B(O)O)CC1", "relative_enthalpy_kj_per_mol": 2}

C13H16O2 (±1 kJ/mol)

{"isomer": "CO/C(=C/c1ccc(OC)cc1)C1CC1", "relative_enthalpy_kj_per_mol": 0}
{"isomer": "CO/C(=C\\c1ccc(OC)cc1)C1CC1", "relative_enthalpy_kj_per_mol": 5}

C6H13NO2 (±0.8 kJ/mol)

{"isomer": "N[C@H](CCO)C[C@@H]1CO1", "relative_enthalpy_kj_per_mol": 0}
{"isomer": "N[C@H](CCO)C[C@H]1CO1", "relative_enthalpy_kj_per_mol": 3}

C20H20N2O (±4 kJ/mol)

{"isomer": "CC(C)(C)N(C(=O)c1cccc2ccncc12)c1ccccc1", "relative_enthalpy_kj_per_mol": 0}
{"isomer": "C[C@H]1[C@@H]2CCC[C@H](C#N)[C@]12NC(=O)c1ccc2ccccc2c1", "relative_enthalpy_kj_per_mol": 32}
{"isomer": "Cc1cncc([C@H](O)c2ccccc2N(C)c2ccccc2)c1", "relative_enthalpy_kj_per_mol": 73}
{"isomer": "O[C@H](c1ccccc1)c1ccnnc1CCCc1ccccc1", "relative_enthalpy_kj_per_mol": 135}
{"isomer": "ONc1ccc2cc(/N=C/C3CCCC3)c3ccccc3c2c1", "relative_enthalpy_kj_per_mol": 161}
{"isomer": "C#Cc1nc2c([C@](NC)(c3ccccc3)C(C)C)cccc2o1", "relative_enthalpy_kj_per_mol": 239}

C5H7ClO3 (±0.8 kJ/mol)

{"isomer": "COC(=O)/C=C\\[C@H](O)Cl", "relative_enthalpy_kj_per_mol": 0}
{"isomer": "COC(=O)/C=C/[C@H](O)Cl", "relative_enthalpy_kj_per_mol": 2}